**Bonds broken and formed (computed, gas phase, 298.15 K, bond dissociation enthalpies in kcal/mol, machine-learned potential, ±0.5 kcal/mol)**

CP(C)C(=N)CC#N + N (ammonia) -> N#CN + CC(=N)P(C)C: ΔH 8.3 kcal/mol
  broken: C-C in CP(C)C(=N)CC#N 110.2, N-H in N (ammonia) 107.2
  formed: C-N in N#CN 116.9, C-H in CC(=N)P(C)C 92.2

CCc1ccc2c(S)c[nH]c2c1 + [H][H] (hydrogen) -> Sc1c[nH]c2ccccc12 + CC (ethane): ΔH -7.6 kcal/mol
  broken: C-C in CCc1ccc2c(S)c[nH]c2c1 102.3, H-H in [H][H] (hydrogen) 104.1
  formed: C-H in Sc1c[nH]c2ccccc12 113.0, C-H in CC (ethane) 101.0